Reaction energies (calculated, gas phase, 298.15 K, ±0.6 kcal/mol):

reaction	ΔH (kcal/mol)	ΔG (kcal/mol)	log10 K
C=CC1CC1C(C)C + ClCl (chlorine) -> C=CC1(Cl)CC1C(C)C + Cl (hydrogen chloride)	-29.0	-28.5	20.9
C=CC1CC1C(C)C + Cl (hydrogen chloride) -> CC(C)C1CC1CCCl	-15.4	-4.7	3.4
C=CC1CC1C(F)(F)F + [H][H] (hydrogen) -> C=CCC(C)C(F)(F)F	-36.5	-28.7	21.0
C=CC1CC1C(F)(F)F + [H][H] (hydrogen) -> CCC1CC1C(F)(F)F	-30.8	-22.1	16.2
C=CC1CC1C=C + Cl (hydrogen chloride) -> C=CC1CC1CCCl	-13.4	-3.3	2.5
C=CC1CC1C=C + Cl (hydrogen chloride) -> C=CC1CC1C(C)Cl	-17.1	-6.2	4.6
C=CC1CC1C=CCC + ClCl (chlorine) -> C=CC1CC1C=CC(C)Cl + Cl (hydrogen chloride)	-30.1	-29.5	21.6
C=CC1CC1C=CCC + [H][H] (hydrogen) -> C=CC(C)CC=CCC	-34.6	-26.8	19.6
C=CC1CC1O -> C=CC1CC1=O + [H][H] (hydrogen)	29.9	20.8	-15.2
C=CC1CC1O + [H][H] (hydrogen) -> C=CCC(C)O	-39.6	-31.6	23.1
C=CC1CC1OC + C=CC=C (1,3-butadiene) -> COC1CC1C1CC=CCC1	-39.2	-24.8	18.2
C=CC1CC1OC + Cl (hydrogen chloride) -> COC1CC1CCCl	-14.3	-3.8	2.7
C=CC1CC1OC(C)=O + ClCl (chlorine) -> C=CC1CC1OC(=O)CCl + Cl (hydrogen chloride)	-22.9	-22.0	16.2
C=CC1CC1OC(C)=O + ClCl (chlorine) -> C=CC1(Cl)CC1OC(C)=O + Cl (hydrogen chloride)	-27.9	-27.2	19.9
C=CC1CC1[N+](=O)[O-] + [H][H] (hydrogen) -> C=CCC(C)[N+](=O)[O-]	-37.5	-29.9	21.9
C=CC1CC1[N+](=O)[O-] + [H][H] (hydrogen) -> C=CCCC[N+](=O)[O-]	-34.8	-27.0	19.8
CC(=O)C1CC1C=CO + ClCl (chlorine) -> CC(=O)C1CC1(Cl)C=CO + Cl (hydrogen chloride)	-26.1	-25.6	18.8
CC(=O)C1CC1C=CO + C (methane) -> CC1CC1C=CO + CC=O (acetaldehyde)	12.1	10.1	-7.4
CC1CC1C=CC#N + [H][H] (hydrogen) -> CCCCC=CC#N	-33.6	-25.9	19.0
CC1CC1C=CC#N + [H][H] (hydrogen) -> CC1CC1CCC#N	-27.5	-18.8	13.8
CC=CC1CC1Cl + BrBr (bromine) -> CC(Br)C(Br)C1CC1Cl	-29.1	-17.2	12.6
CC=CC1CC1Cl -> CC=CC1=CC1 + Cl (hydrogen chloride)	32.3	21.3	-15.6
CC=CC1CC1[N+](=O)[O-] + Cl (hydrogen chloride) -> CCC(Cl)C1CC1[N+](=O)[O-]	-14.5	-3.3	2.4
CC=CC1CC1[N+](=O)[O-] + O (water) -> CC(O)CC1CC1[N+](=O)[O-]	-9.6	2.0	-1.5